A relaxed molecule, calculated positions (Å). Atoms in no particular order

atom x y z
H1 -0.548 -0.587 3.565
O2 2.305 0.487 0.474
O3 0.319 -0.579 -0.619
O4 1.846 0.472 -2.304
N5 -2.567 -1.694 1.394
H6 -0.875 -1.375 -3.040
O7 -0.690 1.026 -2.250
O8 0.533 -0.376 1.870
O9 -0.008 1.674 0.434
H10 -0.712 1.616 -1.474
C11 -1.753 -1.059 1.912
C12 -0.715 -0.240 2.550
O13 0.066 -1.176 -3.046
H14 2.587 0.576 -0.458
H15 -1.030 0.802 2.559
P16 0.482 -0.001 -2.116
P17 0.757 0.432 0.546

Bonds of each atom but hydrogen, with their lengths:
O2: H14 0.978, P17 1.551
O3: P16 1.613, P17 1.603
O4: P16 1.456
N5: C11 1.155
O7: H10 0.975, P16 1.564
O8: C12 1.428, P17 1.567
O9: P17 1.463
C11: N5 1.155, C12 1.468
C12: H1 1.086, O8 1.428, C11 1.468, H15 1.089
O13: H6 0.962, P16 1.555
P16: O3 1.613, O4 1.456, O7 1.564, O13 1.555
P17: O2 1.551, O3 1.603, O8 1.567, O9 1.463

Double bonds: O4=P16, O9=P17
Triple bond: N5#C11

SMILES: N#CCO[P@@](=O)(O)OP(=O)(O)O

Atoms in the order of the SMILES: N5, C11, C12, O8, P17, O9, O2, O3, P16, O4, O13, O7